## Calculated bond strengths (gas phase, 298.15 K, ±2 kJ/mol)

### C=CCCSCC#N

bond: radicals formed; bond dissociation enthalpy (kJ/mol)
C-C: [CH]=C + [CH2]CSCC#N; 415.3
C-C: [CH2]C=C + [CH2]SCC#N; 290.2
C-S: [CH2]CC=C + N#CC[S]; 321.2
C-S: C=CCC[S] + [CH2]C#N; 273.6
C-C: [CH2]SCCC=C + [C]#N; 466.2
C-H: [CH]=CCCSCC#N + [H]; 466.0
C-H: C=[C]CCSCC#N + [H]; 452.7
C-H: C=C[CH]CSCC#N + [H]; 348.9
C-H: C=CC[CH]SCC#N + [H]; 397.6
C-H: C=CCCS[CH]C#N + [H]; 353.8

### Clc1nonc1Br

C-Cl: [Cl] + Brc1[c]non1; 417.0
C-Br: Clc1[c]non1 + [Br]; 355.6

### CCC(=O)CCC(=O)CC(=O)O

C-C: [CH3] + [CH2]C(=O)CCC(=O)CC(=O)O; 356.0
C-C: [CH2]C + O=[C]CCC(=O)CC(=O)O; 360.0
C-C: CC[C]=O + [CH2]CC(=O)CC(=O)O; 365.0
C-C: [CH2]C(=O)CC + [CH2]C(=O)CC(=O)O; 341.4
C-C: [CH2]CC(=O)CC + O=[C]CC(=O)O; 368.8
C-C: CCC(=O)CC[C]=O + [CH2]C(=O)O; 336.4
C-C: [CH2]C(=O)CCC(=O)CC + O=[C]O; 360.4
C-O: CCC(=O)CCC(=O)C[C]=O + [OH]; 461.7
C-H: [CH2]CC(=O)CCC(=O)CC(=O)O + [H]; 429.4
C-H: C[CH]C(=O)CCC(=O)CC(=O)O + [H]; 381.6
C-H: CCC(=O)[CH]CC(=O)CC(=O)O + [H]; 392.2
C-H: CCC(=O)C[CH]C(=O)CC(=O)O + [H]; 395.3
C-H: CCC(=O)CCC(=O)[CH]C(=O)O + [H]; 385.5
O-H: CCC(=O)CCC(=O)CC([O])=O + [H]; 463.1

### O=CC(O)C(O)Br

C-C: [CH]=O + O[CH]C(O)Br; 327.1
C-O: O=C[CH]C(O)Br + [OH]; 357.8
C-C: O=C[CH]O + O[CH]Br; 288.2
C-O: O=CC(O)[CH]Br + [OH]; 407.3
C-Br: O=CC(O)[CH]O + [Br]; 281.2
C-H: O=[C]C(O)C(O)Br + [H]; 382.2
C-H: O=C[C](O)C(O)Br + [H]; 335.5
O-H: [O]C(C=O)C(O)Br + [H]; 459.1
C-H: O=CC(O)[C](O)Br + [H]; 403.4
O-H: [O]C(Br)C(O)C=O + [H]; 445.3

### CCc1nccc(CN)n1

C-C: [CH3] + [CH2]c1nccc(CN)n1; 336.4
C-C: [CH2]C + NCc1ccn[c]n1; 423.1
C-C: CCc1n[c]ccn1 + [CH2]N; 384.2
C-N: [CH2]c1ccnc(CC)n1 + [NH2]; 317.3
C-H: [CH2]Cc1nccc(CN)n1 + [H]; 427.3
C-H: C[CH]c1nccc(CN)n1 + [H]; 370.2
C-H: CCc1n[c]cc(CN)n1 + [H]; 444.5
C-H: CCc1nc[c]c(CN)n1 + [H]; 478.0
C-H: CCc1nccc([CH]N)n1 + [H]; 333.6
N-H: CCc1nccc(C[NH])n1 + [H]; 416.7

### CC(C)CC(=O)Nc1ccccc1

C-C: [CH3] + C[CH]CC(=O)Nc1ccccc1; 372.5
C-C: C[CH]C + [CH2]C(=O)Nc1ccccc1; 354.1
C-C: [CH2]C(C)C + O=[C]Nc1ccccc1; 368.2
C-N: CC(C)C[C]=O + [NH]c1ccccc1; 349.3
C-N: CC(C)CC([NH])=O + [c]1ccccc1; 460.9
C-H: [CH2]C(C)CC(=O)Nc1ccccc1 + [H]; 426.7
C-H: C[C](C)CC(=O)Nc1ccccc1 + [H]; 405.8
C-H: CC(C)[CH]C(=O)Nc1ccccc1 + [H]; 393.7
N-H: CC(C)CC(=O)[N]c1ccccc1 + [H]; 403.5
C-H: CC(C)CC(=O)Nc1[c]cccc1 + [H]; 472.4
C-H: CC(C)CC(=O)Nc1c[c]ccc1 + [H]; 470.9
C-H: CC(C)CC(=O)Nc1cc[c]cc1 + [H]; 474.5

### C=CCCN=C(C)OC

C-C: [CH]=C + [CH2]CN=C(C)OC; 423.6
C-C: [CH2]C=C + [CH2]N=C(C)OC; 269.1
C-N: [CH2]CC=C + COC(C)=[N]; 336.9
C-C: C=CCCN=[C]OC + [CH3]; 396.8
C-O: C=CCCN=[C]C + C[O]; 401.8
C-O: C=CCCN=C(C)[O] + [CH3]; 301.8
C-H: [CH]=CCCN=C(C)OC + [H]; 464.1
C-H: C=[C]CCN=C(C)OC + [H]; 449.2
C-H: C=C[CH]CN=C(C)OC + [H]; 361.0
C-H: C=CC[CH]N=C(C)OC + [H]; 367.2
C-H: [CH2]C(=NCCC=C)OC + [H]; 400.3
C-H: [CH2]OC(C)=NCCC=C + [H]; 414.1